Calculated enthalpies of homolysis (isolated molecules, 298.15 K, ±0.5 kcal/mol):

**C=Cc1cc2ccc(SC)cc2o1**

| bond | radicals formed | enthalpy of homolysis (kcal/mol) |
| --- | --- | --- |
| C-C | [CH]=C + CSc1ccc2c[c]oc2c1 | 126.8 |
| C-H | C=Cc1[c]c2ccc(SC)cc2o1 + [H] | 120.2 |
| C-H | C=Cc1cc2ccc(SC)[c]c2o1 + [H] | 114.6 |
| C-H | C=Cc1cc2[c]cc(SC)cc2o1 + [H] | 113.4 |
| C-H | C=Cc1cc2c[c]c(SC)cc2o1 + [H] | 113.1 |
| C-H | [CH]=Cc1cc2ccc(SC)cc2o1 + [H] | 112.9 |
| C-H | C=[C]c1cc2ccc(SC)cc2o1 + [H] | 104.7 |
| C-H | [CH2]Sc1ccc2cc(C=C)oc2c1 + [H] | 93.8 |
| C-S | C=Cc1cc2cc[c]cc2o1 + C[S] | 86.7 |
| C-S | C=Cc1cc2ccc([S])cc2o1 + [CH3] | 65.4 |

**C#CC1CC(Cl)C(=O)O1**

| bond | radicals formed | enthalpy of homolysis (kcal/mol) |
| --- | --- | --- |
| C-H | [C]#CC1CC(Cl)C(=O)O1 + [H] | 134.0 |
| C-C | [C]#C + O=C1O[CH]CC1Cl | 120.9 |
| C-H | C#CC1[CH]C(Cl)C(=O)O1 + [H] | 100.2 |
| C-H | C#CC1C[C](Cl)C(=O)O1 + [H] | 91.2 |
| C-H | C#C[C]1CC(Cl)C(=O)O1 + [H] | 87.0 |
| C-Cl | C#CC1C[CH]C(=O)O1 + [Cl] | 76.0 |

**C#Cc1ccc(C(N)=O)nc1**

| bond | radicals formed | enthalpy of homolysis (kcal/mol) |
| --- | --- | --- |
| C-C | [C]#C + NC(=O)c1cc[c]cn1 | 140.2 |
| C-H | [C]#Cc1ccc(C(N)=O)nc1 + [H] | 132.1 |
| N-H | C#Cc1ccc(C([NH])=O)nc1 + [H] | 116.5 |
| C-H | C#Cc1c[c]c(C(N)=O)nc1 + [H] | 115.7 |
| C-H | C#Cc1[c]cc(C(N)=O)nc1 + [H] | 113.6 |
| C-H | C#Cc1[c]nc(C(N)=O)cc1 + [H] | 109.1 |
| C-N | C#Cc1ccc([C]=O)nc1 + [NH2] | 105.2 |
| C-C | C#Cc1cc[c]nc1 + N[C]=O | 100.4 |

**CSCN(C)N=O**

| bond | radicals formed | enthalpy of homolysis (kcal/mol) |
| --- | --- | --- |
| C-H | [CH2]SCN(C)N=O + [H] | 94.8 |
| C-H | [CH2]N(CSC)N=O + [H] | 90.8 |
| C-H | CS[CH]N(C)N=O + [H] | 87.0 |
| C-S | [CH3] + CN(C[S])N=O | 75.8 |
| C-N | CSC[N]N=O + [CH3] | 70.4 |
| C-S | C[S] + [CH2]N(C)N=O | 63.4 |
| C-N | [CH2]SC + C[N]N=O | 62.7 |
| N-N | C[N]CSC + [N]=O | 46.4 |